Conformers, computed (gas phase, atoms numbered as in the SMILES, hydrogens last, from a machine-learned potential, ±0.1 kcal/mol):

C[Si](C)(C)Cc1cccc(-c2ccco2)c1

conformer: shape | relative energy (kcal/mol)
1: C1-Si2-C5-C6 60°; Si2-C5-C6-C7 89°; C9-C10-C11-C12 4° | 0.00
2: C1-Si2-C5-C6 59°; Si2-C5-C6-C7 -92°; C9-C10-C11-C12 177° | 0.03
3: C1-Si2-C5-C6 60°; Si2-C5-C6-C7 -89°; C9-C10-C11-C12 177° | 0.03

C[Si](C)(C)Cc1cccc(C(F)F)c1

1: C1-Si2-C5-C6 60°; Si2-C5-C6-C7 -89°; C9-C10-C11-F12 34° | 0.00
2: C1-Si2-C5-C6 61°; Si2-C5-C6-C7 90°; C9-C10-C11-F12 -22° | 0.00
3: C1-Si2-C5-C6 -61°; Si2-C5-C6-C7 89°; C9-C10-C11-F12 26° | 0.15

C[Si](C)(C)Cc1cccc(CC#N)c1

1: C1-Si2-C5-C6 -57°; Si2-C5-C6-C7 93°; C9-C10-C11-C12 -147° | 0.00
2: C1-Si2-C5-C6 60°; Si2-C5-C6-C7 88°; C9-C10-C11-C12 0° | 0.23
3: C1-Si2-C5-C6 -58°; Si2-C5-C6-C7 89°; C9-C10-C11-C12 -16° | 0.23
4: C1-Si2-C5-C6 -176°; Si2-C5-C6-C7 92°; C9-C10-C11-C12 -76° | 0.60
5: C1-Si2-C5-C6 -60°; Si2-C5-C6-C7 88°; C9-C10-C11-C12 94° | 0.73

C[Si](C)(C)Cc1cccc(CO)c1

1: C1-Si2-C5-C6 -179°; Si2-C5-C6-C7 89°; C9-C10-C11-O12 131°; C10-C11-O12-H30 -53° | 0.00
2: C1-Si2-C5-C6 -59°; Si2-C5-C6-C7 90°; C9-C10-C11-O12 53°; C10-C11-O12-H30 52° | 0.08
3: C1-Si2-C5-C6 180°; Si2-C5-C6-C7 88°; C9-C10-C11-O12 -52°; C10-C11-O12-H30 -54° | 0.12
4: C1-Si2-C5-C6 62°; Si2-C5-C6-C7 -87°; C9-C10-C11-O12 25°; C10-C11-O12-H30 -174° | 1.17
5: C1-Si2-C5-C6 -61°; Si2-C5-C6-C7 -92°; C9-C10-C11-O12 16°; C10-C11-O12-H30 -178° | 1.18